## Deprotonation enthalpy by substituent, calculated (gas phase, 298.15 K, ±0.6 kcal/mol)

substituent      molecule                       product                            deprotonation enthalpy (kcal/mol)
carboxy          O=C(O)CC(=O)c1cccc(O)c1        O=C(O)[CH-]C(=O)c1cccc(O)c1        325.5
nitro            O=C(C[N+](=O)[O-])c1cccc(O)c1  O=C([CH-][N+](=O)[O-])c1cccc(O)c1  331.2
cyano            N#CCC(=O)c1cccc(O)c1           N#C[CH-]C(=O)c1cccc(O)c1           332.9
carbamoyl        NC(=O)CC(=O)c1cccc(O)c1        NC(=O)[CH-]C(=O)c1cccc(O)c1        334.8
formyl           O=CCC(=O)c1cccc(O)c1           O=C[CH-]C(=O)c1cccc(O)c1           334.8
methylsulfonyl   CS(=O)(=O)CC(=O)c1cccc(O)c1    CS(=O)(=O)[CH-]C(=O)c1cccc(O)c1    336.2
acetyl           CC(=O)CC(=O)c1cccc(O)c1        CC(=O)[CH-]C(=O)c1cccc(O)c1        336.7
methoxycarbonyl  COC(=O)CC(=O)c1cccc(O)c1       COC(=O)[CH-]C(=O)c1cccc(O)c1       340.9
trifluoromethyl  O=C(CC(F)(F)F)c1cccc(O)c1      O=C([CH-]C(F)(F)F)c1cccc(O)c1      342.8
phenyl           O=C(Cc1ccccc1)c1cccc(O)c1      O=C([CH-]c1ccccc1)c1cccc(O)c1      343.5
ethynyl          C#CCC(=O)c1cccc(O)c1           C#C[CH-]C(=O)c1cccc(O)c1           345.0
acetamido        CC(=O)NCC(=O)c1cccc(O)c1       CC(=O)N[CH-]C(=O)c1cccc(O)c1       345.4
vinyl            C=CCC(=O)c1cccc(O)c1           C=C[CH-]C(=O)c1cccc(O)c1           345.6
mercapto         O=C(CS)c1cccc(O)c1             O=C([CH-]S)c1cccc(O)c1             347.1
bromo            O=C(CBr)c1cccc(O)c1            O=C([CH-]Br)c1cccc(O)c1            349.2
chloro           O=C(CCl)c1cccc(O)c1            O=C([CH-]Cl)c1cccc(O)c1            349.3
methylthio       CSCC(=O)c1cccc(O)c1            CS[CH-]C(=O)c1cccc(O)c1            349.6
acetoxy          CC(=O)OCC(=O)c1cccc(O)c1       CC(=O)O[CH-]C(=O)c1cccc(O)c1       350.7
hydroxymethyl    O=C(CCO)c1cccc(O)c1            O=C([CH-]CO)c1cccc(O)c1            350.9
hydroxy          O=C(CO)c1cccc(O)c1             O=C([CH-]O)c1cccc(O)c1             352.0
benzyl           O=C(CCc1ccccc1)c1cccc(O)c1     O=C([CH-]Cc1ccccc1)c1cccc(O)c1     353.2
aminomethyl      NCCC(=O)c1cccc(O)c1            NC[CH-]C(=O)c1cccc(O)c1            354.9
fluoro           O=C(CF)c1cccc(O)c1             O=C([CH-]F)c1cccc(O)c1             355.1
tert-butyl       CC(C)(C)CC(=O)c1cccc(O)c1      CC(C)(C)[CH-]C(=O)c1cccc(O)c1      355.6
methoxy          COCC(=O)c1cccc(O)c1            CO[CH-]C(=O)c1cccc(O)c1            356.0
dimethylamino    CN(C)CC(=O)c1cccc(O)c1         CN(C)[CH-]C(=O)c1cccc(O)c1         356.5
cyclopropyl      O=C(CC1CC1)c1cccc(O)c1         O=C([CH-]C1CC1)c1cccc(O)c1         356.7
amino            NCC(=O)c1cccc(O)c1             N[CH-]C(=O)c1cccc(O)c1             357.2
isopropyl        CC(C)CC(=O)c1cccc(O)c1         CC(C)[CH-]C(=O)c1cccc(O)c1         357.4
ethyl            CCCC(=O)c1cccc(O)c1            CC[CH-]C(=O)c1cccc(O)c1            358.4
methyl           CCC(=O)c1cccc(O)c1             C[CH-]C(=O)c1cccc(O)c1             359.9
H                CC(=O)c1cccc(O)c1              [CH2-]C(=O)c1cccc(O)c1             360.9